Computed bonds broken and formed (gas phase, 298.15 K, bond dissociation enthalpies in kJ/mol, ±2 kJ/mol):

Cc1cc(CN)oc1C#N + ClCl → CCl + N#Cc1oc(CN)cc1Cl
Broken: C-C in Cc1cc(CN)oc1C#N 472.3, Cl-Cl in ClCl 242.0
Formed: C-Cl in CCl 349.7, C-Cl in N#Cc1oc(CN)cc1Cl 421.2
ΔH = 714.3 - 770.9 = -56.6 kJ/mol

O=C(O)CCC(=O)O + O → O=C(O)CO + CC(=O)O
Broken: C-C in O=C(O)CCC(=O)O 349.0, O-H in O 496.4
Formed: C-O in O=C(O)CO 379.1, C-H in CC(=O)O 412.6
ΔH = 845.4 - 791.7 = 53.7 kJ/mol

Cc1cnccc1[N+](=O)[O-] + N → Cc1cnc(N)cc1[N+](=O)[O-] + [H][H]
Broken: C-H in Cc1cnccc1[N+](=O)[O-] 454.9, N-H in N 448.6
Formed: C-N in Cc1cnc(N)cc1[N+](=O)[O-] 445.8, H-H in [H][H] 435.4
ΔH = 903.5 - 881.2 = 22.3 kJ/mol

NC(=O)CC(=O)c1cccc(-c2ccccc2)c1 + Cl → NC(=O)CC(=O)c1cccc(-c2ccccc2)c1Cl + [H][H]
Broken: C-H in NC(=O)CC(=O)c1cccc(-c2ccccc2)c1 469.6, Cl-H in Cl 431.1
Formed: C-Cl in NC(=O)CC(=O)c1cccc(-c2ccccc2)c1Cl 377.3, H-H in [H][H] 435.4
ΔH = 900.7 - 812.7 = 88.0 kJ/mol

CSCN=CCCc1ccccc1 + Cl → CCl + SCN=CCCc1ccccc1
Broken: C-S in CSCN=CCCc1ccccc1 318.7, Cl-H in Cl 431.1
Formed: C-Cl in CCl 349.7, S-H in SCN=CCCc1ccccc1 366.5
ΔH = 749.8 - 716.2 = 33.6 kJ/mol